# Calculated proton affinities (gas phase, 298.15 K, from a machine-learned potential, ±3 kJ/mol)

## C=CC(Cc1ccccc1)OC=CC#CC

| ion formed | atom | proton affinity (kJ/mol) |
| --- | --- | --- |
| C=CC(Cc1ccccc1)[OH+]C=CC#CC | O | 840 |

## CC(C)(C)CNS(=O)(=O)CCc1ccccc1

| ion formed | atom | proton affinity (kJ/mol) |
| --- | --- | --- |
| CC(C)(C)CNS(=O)(=[OH+])CCc1ccccc1 | O | 847 |